Calculated positions (Å), relaxed molecules. Atoms in no particular order

atom x y z
C1 1.558 -0.680 2.565
C2 -1.020 -0.994 -1.781
F3 3.353 -1.681 3.714
O4 0.023 -1.071 -2.747
H5 -1.938 -1.445 -2.167
C6 -2.995 1.827 -2.692
H7 0.116 -1.985 -3.019
C8 0.000 1.179 -0.980
C9 2.052 -1.381 3.793
C10 -1.277 0.475 -1.476
H11 0.741 1.159 -1.778
H12 -0.798 1.538 1.587
H13 2.946 -1.666 1.260
H14 -3.631 1.859 -1.817
H15 -1.206 1.170 -3.563
H16 0.075 0.452 3.624
H17 -0.246 2.224 -0.783
H18 2.056 -0.585 -0.781
F19 1.880 -0.643 4.896
C20 -1.826 1.189 -2.675
H21 -0.732 -1.517 -0.866
H22 -3.346 2.334 -3.579
C23 0.567 0.548 0.260
C24 0.016 0.828 1.511
H25 -2.024 0.508 -0.676
C26 0.503 0.222 2.659
C27 1.625 -0.358 0.184
C28 2.122 -0.970 1.329
F29 1.402 -2.538 3.999

Bonds of each atom but hydrogen, with their lengths:
C1: C9 1.498, C26 1.391, C28 1.389
C2: O4 1.424, H5 1.093, C10 1.522, H21 1.093
F3: C9 1.337
O4: C2 1.424, H7 0.958
C6: H14 1.082, C20 1.332, H22 1.080
C8: C10 1.540, H11 1.089, H17 1.091, C23 1.502
C9: C1 1.498, F3 1.337, F19 1.338, F29 1.343
C10: C2 1.522, C8 1.540, C20 1.500, H25 1.095
F19: C9 1.338
C20: C6 1.332, C10 1.500, H15 1.083
C23: C8 1.502, C24 1.395, C27 1.395
C24: H12 1.083, C23 1.395, C26 1.386
C26: C1 1.391, H16 1.080, C24 1.386
C27: H18 1.081, C23 1.395, C28 1.390
C28: C1 1.389, H13 1.081, C27 1.390
F29: C9 1.343

Double bond: C6=C20
Aromatic bonds: C1:C26, C1:C28, C23:C24, C23:C27, C24:C26, C27:C28

SMILES: C=C[C@@H](CO)Cc1ccc(C(F)(F)F)cc1

Atoms in the order of the SMILES: C6, C20, C10, C2, O4, C8, C23, C27, C28, C1, C9, F19, F29, F3, C26, C24


atom x y z
H1 -1.705 1.211 -1.611
O2 -2.437 -1.200 -0.265
H3 2.522 1.716 -1.398
C4 -1.088 0.624 -0.945
H5 2.363 0.368 -2.501
O6 0.846 -0.152 -0.258
H7 -1.905 -0.222 3.258
C8 2.214 -0.169 -0.441
H9 -3.233 -0.726 2.170
C10 2.780 0.671 -1.544
N11 0.166 0.683 -1.158
O12 2.841 -0.862 0.302
C13 -1.766 -0.258 0.062
H14 -1.743 -1.687 2.249
C15 -2.156 -0.685 2.311
H16 3.855 0.537 -1.537
O17 -1.558 0.151 1.308

Bonds of each atom but hydrogen, with their lengths:
O2: C13 1.202
C4: H1 1.081, N11 1.273, C13 1.501
O6: C8 1.380, N11 1.403
C8: O6 1.380, C10 1.498, O12 1.194
C10: H3 1.086, H5 1.087, C8 1.498, H16 1.083
N11: C4 1.273, O6 1.403
O12: C8 1.194
C13: O2 1.202, C4 1.501, O17 1.328
C15: H7 1.084, H9 1.087, H14 1.086, O17 1.436
O17: C13 1.328, C15 1.436

Double bonds: O2=C13, C4=N11, C8=O12

SMILES: COC(=O)/C=N\OC(C)=O

Atoms in the order of the SMILES: C15, O17, C13, O2, C4, N11, O6, C8, C10, O12


atom x y z
H1 2.329 -0.765 -1.696
C2 2.058 0.239 -2.036
C3 -0.121 1.182 2.432
H4 -0.660 1.107 3.378
C5 0.042 -0.089 -3.324
H6 -0.403 -2.155 1.595
H7 0.947 1.183 2.652
C8 -0.134 0.247 -0.981
H9 0.924 -1.354 2.440
H10 -2.539 -0.025 2.161
H11 -1.200 0.278 -1.166
Cl12 0.066 -1.936 -3.466
H13 -0.687 -1.380 3.161
H14 2.452 0.970 -1.334
C15 0.346 0.108 0.257
H16 1.418 0.060 0.415
C17 -1.983 0.050 1.226
C18 -0.143 -1.300 2.220
H19 -2.273 0.981 0.739
H20 -1.008 0.170 -3.379
H21 -0.372 2.136 1.966
C22 -0.487 0.014 1.511
H23 0.583 0.248 -4.201
H24 -2.285 -0.783 0.590
H25 2.508 0.413 -3.011
N26 0.624 0.400 -2.148

Bonds of each atom but hydrogen, with their lengths:
C2: H1 1.094, H14 1.087, H25 1.088, N26 1.447
C3: H4 1.091, H7 1.090, H21 1.091, C22 1.532
C5: Cl12 1.853, H20 1.083, H23 1.084, N26 1.400
C8: H11 1.082, C15 1.335, N26 1.400
Cl12: C5 1.853
C15: C8 1.335, H16 1.085, C22 1.508
C17: H10 1.090, H19 1.090, C22 1.523, H24 1.091
C18: H6 1.091, H9 1.091, H13 1.090, C22 1.532
C22: C3 1.532, C15 1.508, C17 1.523, C18 1.532
N26: C2 1.447, C5 1.400, C8 1.400

Double bond: C8=C15

SMILES: CN(/C=C/C(C)(C)C)CCl

Atoms in the order of the SMILES: C2, N26, C8, C15, C22, C3, C17, C18, C5, Cl12